Calculated enthalpies of homolysis of COC(=O)c1ncccc1C1CO1 (isolated molecules, 298.15 K, ±2 kJ/mol)

bond: radicals formed | enthalpy of homolysis (kJ/mol)
C-O: methyl radical ([CH3]) + [O]C(=O)c1ncccc1C1CO1 | 364
C-O: methoxy radical (C[O]) + O=[C]c1ncccc1C1CO1 | 417
C-C: CO[C]=O + [c]1ncccc1C1CO1 | 412
C-C: COC(=O)c1[c]cccn1 + [CH]1CO1 | 462
C-H: [CH2]OC(=O)c1ncccc1C1CO1 + hydrogen atom ([H]) | 414
C-H: COC(=O)c1n[c]ccc1C1CO1 + hydrogen atom ([H]) | 449
C-H: COC(=O)c1nc[c]cc1C1CO1 + hydrogen atom ([H]) | 473
C-H: COC(=O)c1ncc[c]c1C1CO1 + hydrogen atom ([H]) | 477
C-H: COC(=O)c1ncccc1[C]1CO1 + hydrogen atom ([H]) | 397
C-H: COC(=O)c1ncccc1C1[CH]O1 + hydrogen atom ([H]) | 436